**Bond lengths and angles (computed, gas phase, atoms numbered as in the SMILES, hydrogens last)**

COC[C@@H](O)C(=O)C[SiH3]:

| bond | length (Å) |
| --- | --- |
| C1-O2 | 1.413 |
| O2-C3 | 1.411 |
| C3-C4 | 1.524 |
| C4-O5 | 1.399 |
| C4-C6 | 1.525 |
| C6=O7 | 1.216 |
| C6-C8 | 1.491 |
| C8-Si9 | 1.896 |
| C1-H10 | 1.093 |
| C1-H11 | 1.086 |
| C1-H12 | 1.094 |
| C3-H13 | 1.094 |
| C3-H14 | 1.096 |
| C4-H15 | 1.095 |
| O5-H16 | 0.969 |
| C8-H17 | 1.088 |
| C8-H18 | 1.089 |
| Si9-H19 | 1.476 |
| Si9-H20 | 1.473 |
| Si9-H21 | 1.474 |

| angle | value (degrees) |
| --- | --- |
| C1-O2-C3 | 111.4 |
| O2-C3-C4 | 109.5 |
| C3-C4-O5 | 108.1 |
| C3-C4-C6 | 112.2 |
| O5-C4-C6 | 109.9 |
| C4-C6-O7 | 118.2 |
| C4-C6-C8 | 119.0 |
| O7-C6-C8 | 122.8 |
| C6-C8-Si9 | 111.6 |

COC[C@@H](O)C(=O)Cc1ccc(C#N)cc1:

| bond | length (Å) |
| --- | --- |
| C1-O2 | 1.412 |
| O2-C3 | 1.408 |
| C3-C4 | 1.526 |
| C4-O5 | 1.399 |
| C4-C6 | 1.519 |
| C6=O7 | 1.214 |
| C6-C8 | 1.511 |
| C8-C9 | 1.513 |
| C9:C10 | 1.394 |
| C10:C11 | 1.387 |
| C11:C12 | 1.395 |
| C12-C13 | 1.434 |
| C13#N14 | 1.158 |
| C12:C15 | 1.396 |
| C15:C16 | 1.387 |
| C16:C9 | 1.396 |
| C1-H17 | 1.086 |
| C1-H18 | 1.093 |
| C1-H19 | 1.094 |
| C3-H20 | 1.097 |
| C3-H21 | 1.094 |
| C4-H22 | 1.098 |
| O5-H23 | 0.968 |
| C8-H24 | 1.087 |
| C8-H25 | 1.090 |
| C10-H26 | 1.081 |
| C11-H27 | 1.080 |
| C15-H28 | 1.080 |
| C16-H29 | 1.081 |

| angle | value (degrees) |
| --- | --- |
| C1-O2-C3 | 111.2 |
| O2-C3-C4 | 109.2 |
| C3-C4-O5 | 108.6 |
| C3-C4-C6 | 112.9 |
| O5-C4-C6 | 109.8 |
| C4-C6-O7 | 119.1 |
| C4-C6-C8 | 119.5 |
| O7-C6-C8 | 121.4 |
| C6-C8-C9 | 110.7 |
| C8-C9-C10 | 120.1 |
| C8-C9-C16 | 120.7 |
| C10-C9-C16 | 119.2 |
| C9-C10-C11 | 120.8 |
| C10-C11-C12 | 119.6 |

COC[C@@H](O)C(=O)Cc1ccc([N+](=O)[O-])cc1:

| bond | length (Å) |
| --- | --- |
| C1-O2 | 1.413 |
| O2-C3 | 1.410 |
| C3-C4 | 1.527 |
| C4-O5 | 1.400 |
| C4-C6 | 1.523 |
| C6=O7 | 1.213 |
| C6-C8 | 1.512 |
| C8-C9 | 1.510 |
| C9:C10 | 1.396 |
| C10:C11 | 1.388 |
| C11:C12 | 1.386 |
| C12-N13 | 1.468 |
| N13=O14 | 1.222 |
| N13-O15 | 1.222 |
| C12:C16 | 1.386 |
| C16:C17 | 1.388 |
| C17:C9 | 1.395 |
| C1-H18 | 1.093 |
| C1-H19 | 1.086 |
| C1-H20 | 1.093 |
| C3-H21 | 1.094 |
| C3-H22 | 1.097 |
| C4-H23 | 1.095 |
| O5-H24 | 0.968 |
| C8-H25 | 1.088 |
| C8-H26 | 1.088 |
| C10-H27 | 1.082 |
| C11-H28 | 1.078 |
| C16-H29 | 1.078 |
| C17-H30 | 1.081 |

| angle | value (degrees) |
| --- | --- |
| C1-O2-C3 | 111.3 |
| O2-C3-C4 | 110.0 |
| C3-C4-O5 | 108.0 |
| C3-C4-C6 | 112.5 |
| O5-C4-C6 | 109.6 |
| C4-C6-O7 | 118.8 |
| C4-C6-C8 | 119.3 |
| O7-C6-C8 | 121.8 |
| C6-C8-C9 | 110.3 |
| C8-C9-C10 | 119.8 |
| C8-C9-C17 | 120.8 |
| C10-C9-C17 | 119.4 |
| C9-C10-C11 | 120.7 |
| C10-C11-C12 | 118.4 |

COCCC(=O)[C@@H](O)C(C)(C)C:

| bond | length (Å) |
| --- | --- |
| C1-O2 | 1.413 |
| O2-C3 | 1.419 |
| C3-C4 | 1.517 |
| C4-C5 | 1.519 |
| C5=O6 | 1.212 |
| C5-C7 | 1.525 |
| C7-O8 | 1.413 |
| C7-C9 | 1.543 |
| C9-C10 | 1.528 |
| C9-C11 | 1.526 |
| C9-C12 | 1.528 |
| C1-H13 | 1.093 |
| C1-H14 | 1.086 |
| C1-H15 | 1.093 |
| C3-H16 | 1.094 |
| C3-H17 | 1.095 |
| C4-H18 | 1.089 |
| C4-H19 | 1.087 |
| C7-H20 | 1.096 |
| O8-H21 | 0.966 |
| C10-H22 | 1.089 |
| C10-H23 | 1.090 |
| C10-H24 | 1.092 |
| C11-H25 | 1.091 |
| C11-H26 | 1.090 |
| C11-H27 | 1.088 |
| C12-H28 | 1.087 |
| C12-H29 | 1.091 |
| C12-H30 | 1.091 |

| angle | value (degrees) |
| --- | --- |
| C1-O2-C3 | 112.1 |
| O2-C3-C4 | 108.0 |
| C3-C4-C5 | 108.8 |
| C4-C5-O6 | 120.2 |
| C4-C5-C7 | 118.9 |
| O6-C5-C7 | 120.9 |
| C5-C7-O8 | 111.6 |
| C5-C7-C9 | 112.0 |
| O8-C7-C9 | 108.5 |
| C7-C9-C10 | 110.7 |
| C7-C9-C11 | 110.0 |
| C7-C9-C12 | 107.8 |
| C10-C9-C11 | 109.8 |
| C10-C9-C12 | 109.4 |

COCCC(=O)[C@@H](O)COC:

| bond | length (Å) |
| --- | --- |
| C1-O2 | 1.409 |
| O2-C3 | 1.411 |
| C3-C4 | 1.516 |
| C4-C5 | 1.508 |
| C5=O6 | 1.215 |
| C5-C7 | 1.518 |
| C7-O8 | 1.402 |
| C7-C9 | 1.526 |
| C9-O10 | 1.408 |
| O10-C11 | 1.410 |
| C1-H12 | 1.094 |
| C1-H13 | 1.094 |
| C1-H14 | 1.086 |
| C3-H15 | 1.095 |
| C3-H16 | 1.095 |
| C4-H17 | 1.086 |
| C4-H18 | 1.090 |
| C7-H19 | 1.094 |
| O8-H20 | 0.968 |
| C9-H21 | 1.095 |
| C9-H22 | 1.097 |
| C11-H23 | 1.086 |
| C11-H24 | 1.094 |
| C11-H25 | 1.094 |

| angle | value (degrees) |
| --- | --- |
| C1-O2-C3 | 111.7 |
| O2-C3-C4 | 107.2 |
| C3-C4-C5 | 108.6 |
| C4-C5-O6 | 121.4 |
| C4-C5-C7 | 119.7 |
| O6-C5-C7 | 118.9 |
| C5-C7-O8 | 109.9 |
| C5-C7-C9 | 111.8 |
| O8-C7-C9 | 107.6 |
| C7-C9-O10 | 110.3 |
| C9-O10-C11 | 111.3 |

COCCC(=O)[C@@H](O)OC(C)=O:

| bond | length (Å) |
| --- | --- |
| C1-O2 | 1.410 |
| O2-C3 | 1.412 |
| C3-C4 | 1.516 |
| C4-C5 | 1.507 |
| C5=O6 | 1.209 |
| C5-C7 | 1.533 |
| C7-O8 | 1.373 |
| C7-O9 | 1.434 |
| O9-C10 | 1.349 |
| C10-C11 | 1.496 |
| C10=O12 | 1.204 |
| C1-H13 | 1.094 |
| C1-H14 | 1.086 |
| C1-H15 | 1.093 |
| C3-H16 | 1.095 |
| C3-H17 | 1.095 |
| C4-H18 | 1.089 |
| C4-H19 | 1.089 |
| C7-H20 | 1.091 |
| O8-H21 | 0.969 |
| C11-H22 | 1.088 |
| C11-H23 | 1.084 |
| C11-H24 | 1.088 |

| angle | value (degrees) |
| --- | --- |
| C1-O2-C3 | 111.7 |
| O2-C3-C4 | 107.2 |
| C3-C4-C5 | 108.8 |
| C4-C5-O6 | 122.5 |
| C4-C5-C7 | 118.7 |
| O6-C5-C7 | 118.4 |
| C5-C7-O8 | 110.6 |
| C5-C7-O9 | 113.2 |
| O8-C7-O9 | 110.8 |
| C7-O9-C10 | 116.0 |
| O9-C10-C11 | 111.2 |
| O9-C10-O12 | 122.9 |
| C11-C10-O12 | 125.9 |